## Calculated geometry and vibrations (isolated molecules, Å, at the energy minimum)

### C1CC[C@H]2CCCC[C@@H]3SCN[C@@]23CC1, C13H23NS

Frequencies (harmonic, cm-1): 85, 91, 128, 143, 191, 206, 251, 264, 275, 299, 306, 321, 359, 390, 400, 420, 473, 500, 539, 566, 573, 577, 669, 720, 760, 789, 803, 818, 839, 860, 862, 884, 907, 926, 957, 969, 972, 986, 998, 1033, 1050, 1082, 1085, 1090, 1107, 1118, 1133, 1141, 1153, 1172, 1182, 1222, 1229, 1236, 1241, 1267, 1274, 1288, 1294, 1298, 1311, 1326, 1332, 1361, 1374, 1378, 1380, 1384, 1388, 1393, 1398, 1402, 1404, 1409, 1479, 1483, 1488, 1489, 1493, 1498, 1501, 1509, 1512, 1519, 1522, 3004, 3016, 3020, 3029, 3033, 3034, 3036, 3038, 3045, 3053, 3056, 3059, 3063, 3064, 3074, 3078, 3082, 3088, 3093, 3095, 3103, 3133, 3487
Zero-point energy: 219.1 kcal/mol
Entropy at 298.15 K (vibrations below 60 cm^-1 counted as 60): 470.5 J/(mol K)
Rotational constants (GHz): 0.695, 0.546, 0.400

38
C1CC[C@H]2CCCC[C@@H]3SCN[C@@]23CC1
C -1.183 -1.190 0.084
C 0.814 0.276 -0.512
C -0.524 0.181 0.287
C -0.023 -0.156 -2.927
C -1.330 -0.817 -2.497
H 0.050 1.745 -1.914
H 1.606 1.072 -2.330
H -0.202 -2.320 -1.478
C 2.537 0.394 1.455
H -0.976 2.121 -0.113
H 0.203 1.435 1.857
H -0.132 -1.434 2.769
C 1.911 1.072 0.207
H -0.708 -1.902 0.761
C -1.145 -1.787 -1.329
H -2.219 -1.124 0.415
H 2.635 1.129 2.258
H 1.535 2.066 0.462
H 0.599 -0.094 3.625
H 0.697 -0.952 -3.143
H -3.370 0.615 0.484
H 1.686 -1.572 1.209
C -2.580 1.302 0.777
C 1.808 -0.835 2.005
N -1.468 1.234 -0.148
H -1.709 -1.381 -3.353
C 0.450 -0.522 2.631
H 2.444 -1.308 2.755
H -0.181 0.375 -3.869
C -0.325 0.484 1.797
H 1.187 -0.747 -0.616
C 0.619 0.815 -1.938
H 3.553 0.087 1.204
H -1.922 -2.552 -1.369
S -1.989 0.797 2.457
H -2.075 -0.061 -2.251
H -2.982 2.311 0.805
H 2.708 1.245 -0.517

### C1CC[C@H]2CCCCC[C@]23CCCC[C@H]3CC1, C17H30

Frequencies (harmonic, cm-1): 92, 114, 120, 137, 157, 176, 210, 243, 255, 271, 300, 316, 324, 337, 341, 392, 394, 413, 440, 453, 497, 516, 531, 560, 595, 623, 692, 745, 772, 779, 803, 810, 826, 853, 875, 878, 892, 909, 920, 937, 949, 963, 976, 979, 998, 1020, 1040, 1054, 1060, 1073, 1081, 1098, 1107, 1119, 1123, 1143, 1151, 1158, 1160, 1178, 1202, 1204, 1218, 1231, 1255, 1260, 1269, 1283, 1297, 1303, 1306, 1311, 1317, 1324, 1340, 1355, 1363, 1370, 1372, 1376, 1380, 1388, 1391, 1392, 1396, 1399, 1402, 1408, 1409, 1412, 1416, 1482, 1483, 1486, 1490, 1492, 1493, 1494, 1496, 1504, 1505, 1508, 1515, 1520, 1541, 2995, 2998, 3004, 3009, 3011, 3014, 3015, 3020, 3024, 3027, 3029, 3032, 3034, 3038, 3042, 3045, 3048, 3051, 3057, 3059, 3063, 3069, 3071, 3072, 3075, 3077, 3088, 3111, 3119, 3143
Zero-point energy: 279.8 kcal/mol
Entropy at 298.15 K (vibrations below 60 cm^-1 counted as 60): 497.5 J/(mol K)
Rotational constants (GHz): 0.574, 0.482, 0.317

47
C1CC[C@H]2CCCCC[C@]23CCCC[C@H]3CC1
H 1.504 -0.200 2.677
C 0.891 0.322 -3.019
C -3.008 1.137 0.814
C 2.213 -0.284 -2.557
H 1.066 -2.058 -1.032
H -4.047 1.383 1.045
H 0.040 -0.592 3.547
H -0.576 2.140 -0.563
H 3.006 0.057 -3.224
H 1.484 -2.606 3.191
H -1.246 1.808 -2.117
H -2.265 2.717 2.069
H 1.280 1.518 -0.404
C -0.346 -0.386 -2.464
C -2.684 1.699 -0.564
H -0.199 -1.465 -2.549
H -0.135 2.023 1.227
C 0.294 -0.345 0.059
H 2.467 -1.935 1.025
C -0.639 1.318 1.882
H -1.238 -0.713 1.496
H -3.384 1.259 -1.280
H 0.857 0.256 -4.109
H 1.669 -3.484 0.839
H -2.882 2.775 -0.567
C 1.570 0.505 -0.122
H -0.347 -2.393 -0.062
C 0.846 -2.224 2.392
C 0.607 -1.852 -0.069
H 3.147 -0.850 -0.703
C -0.766 0.004 -1.037
H 2.152 -1.364 -2.703
H 3.397 0.814 -1.135
H 2.068 0.613 0.844
C -0.306 -0.136 1.489
C 0.560 -0.748 2.599
H -0.093 -2.785 2.434
H -2.528 1.194 2.885
C 1.490 -2.425 1.033
H -0.219 1.510 2.872
H -1.635 -0.623 -0.805
C -1.260 1.471 -1.078
H 0.860 1.389 -2.781
H -2.970 0.047 0.777
C -2.139 1.636 1.963
H -1.199 -0.153 -3.106
C 2.641 0.026 -1.110

### C1CC[C@H]2CCCCC[C@]23CCCC[C@@H]3CC1, C17H30

Frequencies (harmonic, cm-1): 108, 114, 132, 143, 156, 194, 204, 240, 263, 275, 276, 300, 323, 338, 354, 371, 409, 420, 442, 459, 478, 500, 517, 552, 589, 654, 702, 738, 759, 789, 795, 807, 844, 859, 871, 886, 900, 908, 918, 922, 947, 958, 973, 992, 996, 1016, 1027, 1049, 1059, 1072, 1084, 1089, 1112, 1115, 1116, 1131, 1152, 1154, 1176, 1180, 1193, 1206, 1224, 1241, 1248, 1265, 1271, 1289, 1295, 1298, 1303, 1307, 1323, 1325, 1349, 1356, 1358, 1368, 1375, 1377, 1378, 1383, 1387, 1390, 1396, 1396, 1400, 1405, 1410, 1413, 1422, 1483, 1485, 1488, 1490, 1491, 1492, 1494, 1499, 1502, 1506, 1511, 1512, 1517, 1519, 3009, 3012, 3014, 3016, 3017, 3021, 3022, 3023, 3024, 3025, 3028, 3029, 3033, 3037, 3046, 3048, 3052, 3053, 3059, 3060, 3064, 3067, 3068, 3070, 3072, 3075, 3078, 3086, 3097, 3100
Zero-point energy: 279.7 kcal/mol
Entropy at 298.15 K (vibrations below 60 cm^-1 counted as 60): 495.5 J/(mol K)
Rotational constants (GHz): 0.570, 0.496, 0.311

47
C1CC[C@H]2CCCCC[C@]23CCCC[C@@H]3CC1
H -1.800 -1.903 1.165
H -1.289 -0.055 -1.081
H -0.243 2.395 0.337
C 0.936 -0.877 -2.046
H -1.467 1.941 3.754
H -2.994 -2.172 -0.941
H 0.618 -2.987 -1.655
H 0.873 2.181 2.500
C 1.813 2.359 -0.293
H 3.418 -0.552 -1.184
H 0.342 -0.064 -2.472
H -1.371 2.590 2.143
H 1.771 3.381 -0.674
H 0.002 1.804 -1.286
H -1.953 -0.350 2.656
H 1.857 -0.895 -2.633
H -3.184 0.884 2.571
C -1.209 1.681 2.726
H 0.510 -2.519 -3.330
H -1.670 -1.276 -2.697
C 0.408 1.767 -0.269
C -1.940 -2.460 -0.901
C 2.752 0.084 -0.598
H 2.213 2.418 0.723
C -1.243 -1.729 0.241
H -3.163 0.028 0.404
C -1.312 -2.219 -2.277
C 1.352 -0.554 -0.592
H -2.319 1.549 0.293
H -0.270 -2.192 0.398
C 2.742 1.505 -1.142
C -1.101 -0.219 -0.017
H 1.779 0.079 1.823
H 0.292 -0.774 2.072
H 0.569 0.943 3.683
C 0.276 1.286 2.688
C 0.221 -2.216 -2.322
H 2.395 1.506 -2.179
C 0.698 0.178 1.719
H 3.164 0.106 0.413
C -2.184 0.625 2.217
H -1.924 -3.532 -0.687
C -2.236 0.534 0.692
H -1.679 -2.996 -2.951
H 3.753 1.916 -1.144
C 0.334 0.310 0.224
H 1.462 -1.510 -0.070

### C1CC[C@H]2CCCCN[C@]23NCN[C@H]3CC1, C13H25N3

Frequencies (harmonic, cm-1): 66, 78, 111, 131, 162, 192, 220, 232, 250, 269, 293, 303, 320, 348, 372, 426, 440, 453, 472, 507, 556, 580, 650, 678, 733, 761, 769, 782, 800, 832, 837, 853, 892, 899, 918, 958, 968, 980, 988, 1004, 1014, 1038, 1045, 1058, 1073, 1094, 1101, 1105, 1124, 1131, 1138, 1159, 1168, 1182, 1192, 1207, 1229, 1240, 1246, 1263, 1274, 1286, 1298, 1302, 1313, 1319, 1336, 1348, 1370, 1378, 1384, 1387, 1394, 1397, 1400, 1402, 1406, 1408, 1416, 1436, 1455, 1486, 1487, 1489, 1494, 1497, 1502, 1506, 1511, 1515, 1521, 1542, 2938, 2940, 2957, 3007, 3013, 3018, 3023, 3028, 3032, 3036, 3037, 3044, 3058, 3061, 3063, 3068, 3076, 3079, 3084, 3089, 3092, 3093, 3509, 3513, 3544
Zero-point energy: 239.5 kcal/mol
Entropy at 298.15 K (vibrations below 60 cm^-1 counted as 60): 489.1 J/(mol K)
Rotational constants (GHz): 0.679, 0.523, 0.381

41
C1CC[C@H]2CCCCN[C@]23NCN[C@H]3CC1
H -0.366 -2.765 -2.307
H -1.360 -0.759 2.469
C 0.478 0.489 -3.126
C 1.623 -0.976 2.437
C 0.690 1.298 -1.848
H -1.108 3.281 -1.279
H 0.201 -2.190 3.510
C 0.123 -1.674 -0.525
H 0.756 -2.895 2.019
N -0.814 2.719 -0.489
N 0.927 0.900 0.986
H 1.194 0.835 -3.874
H 0.438 0.713 3.075
H -1.312 -1.317 -2.123
N -1.477 1.358 1.247
H 1.094 1.894 0.881
C 0.639 -1.021 -2.993
H 2.098 1.095 2.658
H 0.911 2.331 -2.124
C 1.241 0.494 2.353
C -0.301 -1.718 -2.008
H 0.119 -2.699 -0.150
C -1.894 2.521 0.469
H 2.234 -1.132 3.329
H 1.564 0.934 -1.307
H -1.779 -0.857 0.021
H -1.083 1.666 2.125
C -0.855 -1.471 1.815
H -2.842 2.294 -0.038
C -0.409 0.650 0.473
C 0.441 -1.953 2.471
C -0.517 1.345 -0.909
C -0.759 -0.844 0.416
H -1.524 -2.333 1.746
H 2.262 -1.184 1.578
H 1.672 -1.249 -2.712
H -2.040 3.393 1.104
H -1.393 0.907 -1.414
H 1.157 -1.331 -0.444
H 0.489 -1.457 -3.983
H -0.515 0.709 -3.530

### C1CC[C@H]2CCCCN[C@]23NCN[C@@H]3CC1, C13H25N3

Frequencies (harmonic, cm-1): 56, 111, 128, 155, 160, 194, 205, 234, 266, 276, 284, 310, 319, 355, 381, 405, 448, 459, 494, 518, 540, 584, 679, 690, 728, 741, 747, 795, 806, 824, 837, 876, 886, 889, 908, 935, 955, 958, 984, 997, 1007, 1026, 1045, 1054, 1072, 1084, 1097, 1115, 1130, 1135, 1143, 1149, 1174, 1186, 1195, 1208, 1215, 1244, 1252, 1256, 1272, 1284, 1293, 1306, 1310, 1320, 1338, 1356, 1365, 1371, 1378, 1380, 1388, 1393, 1399, 1401, 1410, 1412, 1415, 1444, 1474, 1485, 1487, 1490, 1492, 1494, 1508, 1511, 1513, 1523, 1528, 1551, 2960, 2984, 3010, 3011, 3018, 3018, 3020, 3024, 3031, 3034, 3050, 3052, 3054, 3058, 3064, 3065, 3070, 3074, 3075, 3078, 3083, 3100, 3529, 3544, 3558
Zero-point energy: 239.8 kcal/mol
Entropy at 298.15 K (vibrations below 60 cm^-1 counted as 60): 483.8 J/(mol K)
Rotational constants (GHz): 0.743, 0.531, 0.359

41
C1CC[C@H]2CCCCN[C@]23NCN[C@@H]3CC1
H -1.148 -3.718 -0.843
H 1.773 2.151 -3.348
H 1.503 1.185 1.225
H -2.337 1.854 2.469
H -0.622 0.449 -1.370
H 1.737 3.485 -1.514
H -1.461 -3.792 1.477
H 1.128 -0.305 -3.346
C -0.981 -1.612 -1.150
N -1.646 0.484 1.016
H -2.266 -0.312 1.091
C 1.294 -0.518 -1.202
H -1.425 0.492 3.137
H 1.546 -1.576 -1.290
N -0.245 1.923 2.153
H 2.698 0.099 -2.689
C 0.473 2.479 -0.142
C 0.467 1.411 0.958
H 1.946 -0.138 -0.417
H -2.051 -1.390 -1.102
C -0.177 -0.361 -0.790
H -0.522 2.532 -0.594
C 1.561 2.446 -1.231
H -1.209 -1.619 2.866
C -0.515 -1.990 2.099
N 0.328 -0.936 1.541
H 0.362 -3.057 -0.244
C -0.710 -2.866 -0.320
H 0.613 3.423 0.392
C -1.498 1.183 2.290
H -2.332 -2.374 0.976
H 0.170 -2.672 2.607
H -0.448 2.902 2.016
H 0.812 -0.482 2.305
H 2.502 2.094 -0.800
H -0.766 -1.829 -2.200
H 0.183 1.794 -2.742
C 1.624 0.192 -2.508
C 1.246 1.675 -2.519
C -1.325 -2.788 1.073
C -0.280 0.083 0.669

### C1CC[C@H]2CCCCN[C@@]23NCN[C@@H]3CC1, C13H25N3

Frequencies (harmonic, cm-1): 82, 88, 111, 159, 171, 205, 214, 241, 244, 261, 279, 302, 355, 360, 390, 428, 456, 471, 477, 517, 550, 586, 626, 672, 708, 756, 781, 791, 809, 818, 845, 860, 888, 899, 922, 934, 946, 979, 988, 1015, 1021, 1033, 1042, 1053, 1070, 1090, 1108, 1119, 1128, 1130, 1136, 1158, 1162, 1179, 1186, 1198, 1229, 1239, 1253, 1268, 1275, 1292, 1296, 1308, 1322, 1336, 1340, 1364, 1369, 1378, 1379, 1387, 1390, 1395, 1399, 1401, 1407, 1410, 1421, 1452, 1478, 1485, 1487, 1492, 1495, 1497, 1502, 1503, 1507, 1513, 1519, 1535, 3006, 3008, 3009, 3019, 3021, 3026, 3030, 3032, 3035, 3039, 3040, 3048, 3052, 3055, 3059, 3063, 3065, 3075, 3081, 3086, 3087, 3092, 3502, 3516, 3534
Zero-point energy: 240.0 kcal/mol
Entropy at 298.15 K (vibrations below 60 cm^-1 counted as 60): 482.5 J/(mol K)
Rotational constants (GHz): 0.717, 0.503, 0.400

41
C1CC[C@H]2CCCCN[C@@]23NCN[C@@H]3CC1
H -2.228 0.744 -2.186
N -0.565 1.130 1.575
C -0.747 -0.720 -0.074
C 2.321 -0.965 -1.269
H 1.863 2.368 0.856
H -1.597 2.842 -0.062
C 1.495 0.414 0.722
H 0.335 2.915 2.307
N 1.767 1.608 1.520
C -3.054 0.582 -0.182
N -0.050 1.617 -0.687
H 0.309 1.229 -1.550
C 0.532 1.845 2.265
H -3.097 1.240 0.686
C -2.268 -0.682 0.177
H -2.453 -0.921 1.229
H 0.886 -3.813 0.165
C -0.005 0.575 0.343
H 1.573 -0.445 1.391
C -0.211 -2.029 0.545
H -3.295 2.053 -1.719
H -2.678 -1.526 -0.385
C -1.322 2.276 -0.953
H 0.178 -1.850 1.551
H 3.496 0.221 0.075
H 0.358 -2.985 -1.279
C -2.505 1.394 -1.350
C 0.798 -2.823 -0.288
H -4.081 0.282 -0.401
H 2.777 -3.051 -1.003
H -1.069 -2.691 0.686
H -0.608 -0.797 -1.156
C 2.213 -2.278 -0.479
H 2.501 1.174 -1.006
H 0.618 1.470 3.286
H 3.172 -1.021 -1.950
C 2.510 0.269 -0.392
H -1.128 2.999 -1.747
H 1.440 -0.853 -1.907
H 2.701 -2.161 0.492
H -0.882 0.364 2.154